Relaxed molecules, calculated positions (Å). Atoms in the order of the SMILES, hydrogens last

atom x y z
C1 1.031 1.193 1.406
N2 1.322 0.684 0.075
C3 1.663 1.776 -0.828
C4 0.288 -0.177 -0.456
C5 0.213 -1.579 0.153
C6 -1.179 -2.075 -0.252
C7 -2.055 -0.855 0.000
Cl8 -3.590 -0.845 -0.877
C9 -1.159 0.334 -0.363
O10 -1.528 1.469 -0.513
H11 0.806 0.371 2.084
H12 0.193 1.901 1.419
H13 1.916 1.702 1.785
H14 0.851 2.503 -0.943
H15 2.540 2.290 -0.439
H16 1.912 1.372 -1.808
H17 0.476 -0.295 -1.529
H18 0.290 -1.523 1.240
H19 1.016 -2.219 -0.205
H20 -1.513 -2.948 0.302
H21 -1.200 -2.315 -1.316
H22 -2.293 -0.767 1.061

Bonds of each atom but hydrogen, with their lengths:
C1: N2 1.454, H11 1.089, H12 1.097, H13 1.089
N2: C1 1.454, C3 1.457, C4 1.447
C3: N2 1.457, H14 1.096, H15 1.088, H16 1.089
C4: N2 1.447, C5 1.530, C9 1.537, H17 1.096
C5: C4 1.530, C6 1.532, H18 1.091, H19 1.087
C6: C5 1.532, C7 1.523, H20 1.087, H21 1.091
C7: C6 1.523, Cl8 1.768, C9 1.532, H22 1.091
Cl8: C7 1.768
C9: C4 1.537, C7 1.532, O10 1.203
O10: C9 1.203

Double bond: C9=O10

SMILES: CN(C)[C@H]1CC[C@H](Cl)C1=O


atom x y z
C1 4.247 1.574 -3.197
S2 2.587 1.133 -3.722
C3 2.034 0.354 -2.245
O4 2.743 0.241 -1.260
C5 0.644 -0.134 -2.339
C6 -0.115 -0.422 -1.273
C7 0.324 -0.289 0.173
O8 1.235 -1.308 0.526
C9 -0.868 -0.346 1.095
C10 -1.856 0.635 0.987
C11 -2.974 0.606 1.804
C12 -3.111 -0.417 2.745
C13 -4.270 -0.458 3.590
N14 -5.209 -0.492 4.268
C15 -2.126 -1.397 2.862
C16 -1.008 -1.359 2.038
H17 4.200 2.204 -2.313
H18 4.819 0.678 -2.979
H19 4.699 2.117 -4.022
H20 0.238 -0.241 -3.338
H21 -1.122 -0.780 -1.448
H22 0.802 0.688 0.295
H23 2.047 -1.088 0.053
H24 -1.748 1.428 0.258
H25 -3.737 1.366 1.722
H26 -2.240 -2.183 3.595
H27 -0.238 -2.109 2.123

Bonds of each atom but hydrogen, with their lengths:
C1: S2 1.796, H17 1.087, H18 1.085, H19 1.086
S2: C1 1.796, C3 1.759
C3: S2 1.759, O4 1.219, C5 1.476
O4: C3 1.219
C5: C3 1.476, C6 1.340, H20 1.084
C6: C5 1.340, C7 1.517, H21 1.083
C7: C6 1.517, O8 1.412, C9 1.508, H22 1.094
O8: C7 1.412, H23 0.965
C9: C7 1.508, C10 1.396, C16 1.391
C10: C9 1.396, C11 1.385, H24 1.083
C11: C10 1.385, C12 1.397, H25 1.080
C12: C11 1.397, C13 1.435, C15 1.394
C13: C12 1.435, N14 1.159
N14: C13 1.159
C15: C12 1.394, C16 1.389, H26 1.081
C16: C9 1.391, C15 1.389, H27 1.078

Double bonds: C3=O4, C5=C6
Triple bond: C13#N14
Aromatic bonds: C9:C10, C9:C16, C10:C11, C11:C12, C12:C15, C15:C16

SMILES: CSC(=O)/C=C\[C@H](O)c1ccc(C#N)cc1


atom x y z
N1 2.661 -0.623 -2.953
C2 1.843 -0.460 -2.146
N3 0.866 -0.283 -1.241
C4 0.865 -1.235 -0.128
C5 -0.458 -1.149 0.602
N6 -0.668 0.236 1.019
N7 -1.743 0.399 1.899
O8 -2.066 -0.572 2.560
O9 -2.234 1.510 1.968
C10 -0.649 1.211 -0.068
C11 0.676 1.098 -0.791
H12 0.996 -2.237 -0.528
H13 1.687 -1.018 0.562
H14 -1.273 -1.480 -0.049
H15 -0.433 -1.776 1.486
H16 -1.475 1.027 -0.761
H17 -0.756 2.204 0.355
H18 1.491 1.400 -0.125
H19 0.673 1.749 -1.662

Bonds of each atom but hydrogen, with their lengths:
N1: C2 1.161
C2: N1 1.161, N3 1.343
N3: C2 1.343, C4 1.465, C11 1.465
C4: N3 1.465, C5 1.513, H12 1.087, H13 1.095
C5: C4 1.513, N6 1.462, H14 1.094, H15 1.084
N6: C5 1.462, N7 1.399, C10 1.460
N7: N6 1.399, O8 1.218, O9 1.217
O8: N7 1.218
O9: N7 1.217
C10: N6 1.460, C11 1.514, H16 1.094, H17 1.085
C11: N3 1.465, C10 1.514, H18 1.095, H19 1.087

Double bond: N7=O8
Triple bond: N1#C2

SMILES: N#CN1CCN([N+](=O)[O-])CC1


atom x y z
C1 0.508 3.246 0.715
C2 -0.256 1.950 0.696
O3 -1.234 1.759 0.016
S4 0.445 0.708 1.755
C5 -0.648 -0.673 1.312
C6 -0.252 -1.347 0.059
C7 -0.682 -1.244 -1.225
C8 0.132 -2.140 -1.991
C9 0.991 -2.709 -1.114
O10 0.774 -2.241 0.145
H11 -0.187 4.069 0.562
H12 1.220 3.231 -0.109
H13 1.056 3.376 1.645
H14 -1.650 -0.264 1.215
H15 -0.613 -1.361 2.154
H16 -1.467 -0.596 -1.570
H17 0.081 -2.330 -3.048
H18 1.778 -3.434 -1.215

Bonds of each atom but hydrogen, with their lengths:
C1: C2 1.505, H11 1.088, H12 1.089, H13 1.087
C2: C1 1.505, O3 1.206, S4 1.776
O3: C2 1.206
S4: C2 1.776, C5 1.816
C5: S4 1.816, C6 1.477, H14 1.087, H15 1.088
C6: C5 1.477, C7 1.358, O10 1.364
C7: C6 1.358, C8 1.433, H16 1.075
C8: C7 1.433, C9 1.353, H17 1.075
C9: C8 1.353, O10 1.361, H18 1.075
O10: C6 1.364, C9 1.361

Double bond: C2=O3
Aromatic bonds: C6:C7, C6:O10, C7:C8, C8:C9, C9:O10

SMILES: CC(=O)SCc1ccco1


atom x y z
O1 -0.999 2.268 -0.865
C2 -0.829 1.635 0.149
C3 0.548 1.235 0.584
O4 0.650 0.504 1.807
C5 0.997 -0.162 0.597
C6 0.129 -1.284 0.154
C7 -0.414 -1.298 -1.205
O8 -1.238 -0.977 -0.081
H9 -1.650 1.352 0.820
H10 1.297 2.005 0.432
H11 2.061 -0.344 0.486
H12 0.295 -2.228 0.660
H13 -0.637 -2.244 -1.677
H14 -0.206 -0.462 -1.862

Bonds of each atom but hydrogen, with their lengths:
O1: C2 1.207
C2: O1 1.207, C3 1.498, H9 1.097
C3: C2 1.498, O4 1.428, C5 1.467, H10 1.085
O4: C3 1.428, C5 1.424
C5: C3 1.467, O4 1.424, C6 1.486, H11 1.085
C6: C5 1.486, C7 1.464, O8 1.421, H12 1.084
C7: C6 1.464, O8 1.430, H13 1.080, H14 1.083
O8: C6 1.421, C7 1.430

Double bond: O1=C2

SMILES: O=C[C@H]1O[C@H]1[C@@H]1CO1


atom x y z
C1 -2.586 2.274 -1.921
C2 -1.334 1.552 -1.718
C3 -0.300 0.953 -1.550
C4 0.947 0.208 -1.304
C5 0.658 -1.264 -1.158
C6 0.821 -1.927 -0.014
C7 1.253 -1.277 1.265
C8 0.054 -1.192 2.246
N9 -1.070 -0.392 1.794
C10 1.823 0.087 1.031
C11 1.667 0.766 -0.104
H12 -3.316 2.000 -1.162
H13 -2.425 3.348 -1.866
H14 -3.009 2.044 -2.898
H15 1.584 0.348 -2.184
H16 0.297 -1.774 -2.042
H17 0.588 -2.984 0.025
H18 2.008 -1.905 1.750
H19 -0.302 -2.204 2.448
H20 0.409 -0.785 3.194
H21 -1.410 -0.748 0.909
H22 -0.761 0.554 1.602
H23 2.346 0.551 1.859
H24 2.061 1.770 -0.202

Bonds of each atom but hydrogen, with their lengths:
C1: C2 1.459, H12 1.088, H13 1.087, H14 1.089
C2: C1 1.459, C3 1.207
C3: C2 1.207, C4 1.473
C4: C3 1.473, C5 1.507, C11 1.507, H15 1.095
C5: C4 1.507, C6 1.332, H16 1.083
C6: C5 1.332, C7 1.498, H17 1.083
C7: C6 1.498, C8 1.552, C10 1.497, H18 1.095
C8: C7 1.552, N9 1.452, H19 1.092, H20 1.091
N9: C8 1.452, H21 1.013, H22 1.014
C10: C7 1.497, C11 1.332, H23 1.084
C11: C4 1.507, C10 1.332, H24 1.083

Double bonds: C5=C6, C10=C11
Triple bond: C2#C3

SMILES: CC#C[C@@H]1C=C[C@H](CN)C=C1